# Computed geometry (isolated molecules, Å, at the energy minimum)

## CCc1ccc2cc(C(C)C)oc2c1, C13H16O

30
CCc1ccc2cc(C(C)C)oc2c1 C13H16O
H -2.918 3.215 0.980
H 2.542 -3.465 -0.539
H 3.933 -4.085 1.430
C 0.800 -1.546 -0.115
O -1.284 -0.270 -0.196
H -0.439 2.881 0.230
C -0.471 1.812 0.113
H 3.841 -2.428 2.033
H -4.311 3.139 -0.102
H 2.501 1.940 0.434
C 2.770 -0.183 0.235
H 3.845 -0.127 0.347
H 2.387 -3.419 1.966
C 0.635 0.889 0.135
H 3.982 -2.467 -0.467
H -3.045 1.524 -2.390
H -2.712 3.486 -0.754
H -3.389 -0.089 -1.758
C 2.180 -1.444 0.036
H 0.319 -2.501 -0.274
H -3.572 0.856 0.538
C -3.554 0.974 -1.597
C -3.028 1.414 -0.230
C 0.069 -0.371 -0.060
C -3.252 2.903 -0.008
C -1.586 1.070 -0.088
C 2.021 0.983 0.286
C 3.037 -2.681 0.036
C 3.318 -3.186 1.450
H -4.622 1.175 -1.672

Rotational constants (GHz): 2.015, 0.330, 0.299

## CC(C)(C)ONCOC(=O)c1c(Br)nnc2sccc12, C12H14BrN3O3S

34
CC(C)(C)ONCOC(=O)c1c(Br)nnc2sccc12 C12H14BrN3O3S
H 0.971 -0.625 -2.877
C 1.951 -2.441 3.013
C -0.684 0.685 -2.449
C -0.035 1.903 -3.081
N -0.775 1.747 -0.331
H -2.602 1.617 -2.132
H 0.067 2.192 0.016
H 0.654 -1.191 0.147
H -2.454 0.802 0.409
Br 0.509 1.000 5.497
N 2.205 -2.400 4.314
C 1.760 -2.985 0.631
H 1.045 1.873 -2.937
H -2.643 -0.159 -2.135
C -1.566 1.310 0.767
H -0.323 -0.665 -4.082
C 0.808 -0.360 3.005
H -0.549 -1.464 -2.520
O -0.324 0.601 -1.049
O -0.925 0.321 1.613
H -2.466 0.731 -3.653
C 0.117 0.771 2.318
N 1.759 -1.356 4.998
C 1.150 -1.799 0.889
C 1.247 -1.464 2.277
H -1.815 2.183 1.366
S 2.473 -3.752 2.006
C -2.195 0.721 -2.597
H -0.426 2.817 -2.641
H 1.833 -3.471 -0.329
H -0.241 1.922 -4.151
O 0.483 1.917 2.350
C 1.099 -0.382 4.366
C -0.109 -0.599 -3.017

Rotational constants (GHz): 0.344, 0.160, 0.114

## NCC(=C=O)CO, C4H7NO2

14
NCC(=C=O)CO C4H7NO2
H -0.632 0.851 -1.523
H -1.169 -1.253 0.677
C 0.677 -0.314 0.217
H 1.747 -0.612 -1.624
O 0.193 0.630 -1.975
N -1.491 0.772 0.375
H -2.442 0.684 0.708
C -0.657 -0.316 0.908
H -0.526 -0.275 1.992
H -1.140 1.664 0.703
C 1.782 -0.072 0.885
H 0.166 -1.390 -1.535
C 0.723 -0.481 -1.281
O 2.769 0.113 1.474

Rotational constants (GHz): 3.418, 2.027, 1.449